Enthalpies of isomers (computed, isolated molecules, 298.15 K):

C6H11ClO2S (±0.8 kJ/mol)

isomer	relative enthalpy (kJ/mol)
C[S@](=O)C[C@@H](CCl)CC=O	0.0
C[S@](=O)C[C@H](CCl)CC=O	1.3

C8H9NO4 (±2 kJ/mol)

isomer	relative enthalpy (kJ/mol)
N#CC[C@H]1COC(=O)[C@@H]1CC(=O)O	0.0
CC(=O)O[C@H]1COC(=O)[C@H]1CC#N	32.1
COC(=O)/C(O)=C/C(=O)CCC#N	101.7
C#CCC(=O)OC(=O)CNC(C)=O	167.2
O=C(O)[C@H](NO)Oc1ccccc1	213.1
C#CCCC(=O)O/N=C/CC(=O)O	323.0

C13H12N4O5S (±1.4 kJ/mol)

isomer	relative enthalpy (kJ/mol)
NC(=O)[C@]12OCO[C@H]1CC[C@H]2OC(=O)c1ncc2nscc2n1	0.0
NC(=O)[C@]12OCO[C@H]1CC[C@@H]2OC(=O)c1ncc2nscc2n1	1.1
NC(=O)[C@]12OCO[C@@H]1CC[C@H]2OC(=O)c1ncc2nscc2n1	84.7
NC(=O)[C@]12OCO[C@@H]1CC[C@@H]2OC(=O)c1ncc2nscc2n1	89.9